Computed geometry and vibrations of CN(C)c1coc(C=O)n1, C6H8N2O2 (isolated molecules, Å, at the energy minimum):

18
C6H8N2O2
C -0.3175 -1.9381 0.9786
N 0.5532 -0.7746 0.9231
C 0.8506 -0.1982 2.2165
C 0.2310 0.1577 -0.0407
C 0.3452 1.5204 -0.0122
O -0.0258 1.9993 -1.2387
C -0.3676 0.9050 -1.9299
C -0.8491 1.0322 -3.3126
O -0.9601 2.0865 -3.8899
N -0.2411 -0.2155 -1.2823
H -0.4359 -2.3488 -0.0182
H -1.3081 -1.6907 1.3787
H 0.1442 -2.6853 1.6199
H 1.6556 0.5286 2.1189
H 1.1837 -0.9868 2.8864
H -0.0207 0.2994 2.6629
H 0.6632 2.2417 0.7138
H -1.1007 0.0670 -3.7743

Harmonic vibrations (cm^-1): 70, 91, 145, 174, 217, 231, 267, 278, 347, 394, 448, 569, 648, 665, 691, 737, 786, 943, 983, 1003, 1031, 1084, 1129, 1142, 1181, 1217, 1246, 1314, 1376, 1392, 1408, 1447, 1471, 1497, 1505, 1508, 1522, 1571, 1641, 1759, 2974, 2987, 3001, 3086, 3104, 3136, 3166, 3312
Zero-point energy: 370 kJ/mol
Entropy at 298.15 K (vibrations below 60 cm^-1 counted as 60): 401.8 J/(mol K)
Rotational constants (GHz): 3.978, 0.755, 0.645